# Conformers of C=Cc1ccccc1[N+](=O)[O-] (computed, gas phase, atoms numbered as in the SMILES, hydrogens last, machine-learned potential, ±0.004 eV)

| conformer | shape | relative energy (eV) |
| --- | --- | --- |
| 1 | C1-C2-C3-C4 -33°; C7-C8-N9-O10 147° | 0.000 |
| 2 | C1-C2-C3-C4 -141°; C7-C8-N9-O10 57° | 0.096 |